**Computed conformers (gas phase, atoms numbered as in the SMILES, hydrogens last, machine-learned potential, ±0.4 kJ/mol)**

**N[C@@H]1CC[C@@H](S)C1**

conformer: shape, ΔE (kJ/mol)
1: H8-N1-C2-C3 179°; C4-C5-S6-H16 59°, 0.00
2: H8-N1-C2-C3 177°; C4-C5-S6-H16 -67°, 0.45
3: H8-N1-C2-C3 -65°; C4-C5-S6-H16 -178°, 0.67
4: H8-N1-C2-C3 -64°; C4-C5-S6-H16 -179°, 4.14
5: H8-N1-C2-C3 179°; C4-C5-S6-H16 -55°, 5.04

**Cc1cnc(F)c(NO)c1**

1: C5-C7-N8-O9 156°; C7-N8-O9-H16 125°, 0.00
2: C5-C7-N8-O9 63°; C7-N8-O9-H16 -109°, 9.70